As10 clusters (from a machine-learned potential, ±0.05 eV), calculated

isomer: A, B, C, D, E, F, G, H
shape: long, compact, compact, round, compact, compact, compact, long
neighbours per atom: 3.0, 2.8, 3.0, 3.0, 2.8, 3.0, 3.0, 3.0
mean bond (Å): 2.44, 2.42, 2.44, 2.45, 2.44, 2.44, 2.45, 2.46
relative energy (eV): 0.0, 0.0, 0.1, 0.4, 0.5, 0.6, 0.7, 0.8

Isomer A (Å):
10
As10
As      1.504      1.158      2.006
As     -0.774     -1.021      0.375
As      1.642     -0.693      0.425
As      0.149      1.200     -0.020
As     -3.403      0.358      2.314
As     -3.458      1.866      4.229
As     -1.485     -1.081      2.697
As      0.087      0.354      3.807
As     -1.102      2.460      4.013
As     -2.574      2.638      2.078

Isomer B (Å):
10
As10
As      0.411      1.358      1.093
As      2.574      0.717     -2.338
As      1.569      2.660     -1.778
As      1.017     -1.078     -1.852
As     -0.642      2.124     -0.937
As      1.512     -0.756      0.487
As     -0.468     -2.011      1.244
As     -2.229     -1.084     -0.179
As     -1.105      0.038     -2.039
As     -1.578      0.116      1.850

Isomer C (Å):
atom,x,y,z
As,0.785,2.900,-2.296
As,-2.381,-0.031,-0.491
As,-0.842,-0.793,1.303
As,1.291,0.173,0.686
As,-1.270,2.046,-3.424
As,-0.283,1.571,1.872
As,-2.144,2.212,0.385
As,-1.414,3.529,-1.516
As,-0.934,-0.196,-2.409
As,1.259,0.552,-1.709

---

Cd6 clusters (±0.5 kcal/mol)

| isomer | shape | neighbours per atom | mean bond (Å) | relative energy (kcal/mol) |
| --- | --- | --- | --- | --- |
| A | compact | 3.7 | 3.29 | 0 |
| B | compact | 3.3 | 3.27 | 1 |

Isomer A (Å):
6
Cd6
Cd     -2.756      0.308     -1.080
Cd     -0.605     -1.772     -2.491
Cd     -0.831      2.158      1.667
Cd      2.263      0.990      1.567
Cd      0.362      1.214     -1.221
Cd     -0.407     -0.951      0.791

Isomer B (Å):
Cd (-2.15, -1.73, -0.60); Cd (-1.82, 1.09, 1.00); Cd (0.97, -2.83, -2.02); Cd (3.69, -1.96, -0.05); Cd (-0.24, 0.39, -1.81); Cd (0.58, -1.05, 0.80)

---

Cu4 clusters (from a machine-learned potential, ±0.05 eV)

| isomer | shape | neighbours per atom | mean bond (Å) | relative energy (eV) |
| --- | --- | --- | --- | --- |
| A | flat | 2.5 | 2.36 | 0.0 |
| B | flat | 2.0 | 2.32 | 0.5 |
| C | compact | 3.0 | 2.45 | 0.9 |

Isomer A (Å):
4
Cu4
Cu      4.284     -0.806      3.305
Cu      2.730     -1.387      1.598
Cu      2.675     -3.523      0.549
Cu      4.223     -2.946      2.263

Isomer B (Å):
atom,x,y,z
Cu,-0.718,-1.365,0.622
Cu,1.266,-0.680,1.729
Cu,1.480,-2.144,0.024
Cu,-2.957,-1.116,0.594

Isomer C (Å):
Cu (1.18, 0.98, 0.14); Cu (-0.21, -1.25, -0.53); Cu (-0.74, 0.91, -1.16); Cu (-0.51, 0.01, 1.39)

---

Ge4 clusters (±0.05 eV)

isomer	shape	neighbours per atom	mean bond (Å)	relative energy (eV)
A	flat	2.5	2.46	0.0
B	flattened	2.0	2.40	0.9
C	round	3.0	2.62	1.7

Isomer A (Å):
4
Ge4
Ge      4.085      2.113     -0.854
Ge      1.600      1.573     -0.496
Ge      3.356     -0.005      0.097
Ge      2.330      3.692     -1.448

Isomer B (Å):
atom,x,y,z
Ge,-4.539,4.744,5.578
Ge,-4.618,2.520,4.677
Ge,-3.034,3.749,7.163
Ge,-2.288,2.501,5.252

Isomer C (Å):
Ge (-0.21, 0.78, -1.33); Ge (-1.24, -1.47, -0.46); Ge (0.98, -0.56, 0.58); Ge (-1.28, 0.67, 1.05)

---

Na12 clusters (from a machine-learned potential, ±0.05 eV)

isomer,shape,neighbours per atom,mean bond (Å),relative energy (eV)
A,compact,5.5,3.61,0.0
B,compact,5.2,3.60,0.1
C,compact,5.2,3.61,0.1
D,compact,5.0,3.59,0.1

Isomer A (Å):
Na (-0.67, 1.12, 1.00); Na (-4.32, 0.84, 1.47); Na (-2.09, -0.27, 3.88); Na (-2.93, 3.27, -0.58); Na (3.17, -0.38, -3.30); Na (1.25, -1.69, 2.11); Na (3.71, -2.70, -0.37); Na (-2.73, -0.04, -1.78); Na (-2.24, -2.19, 0.93); Na (0.45, 1.81, -2.33); Na (0.42, -1.68, -1.41); Na (2.79, 0.66, 0.01)

Isomer B (Å):
12
Na12
Na     -1.586      0.329     -1.510
Na      2.520      3.169      3.125
Na     -3.402     -2.557     -0.806
Na     -0.566     -2.961     -2.810
Na     -3.097      2.862      0.977
Na      0.394      2.371      0.385
Na      2.402     -4.029     -1.432
Na     -0.162     -2.777      0.696
Na      1.833     -0.502     -1.058
Na     -0.858      2.760      3.664
Na     -2.109     -0.306      2.032
Na      1.381     -0.197      2.567

Isomer C (Å):
Na (-2.28, 0.38, 0.76); Na (1.80, -0.07, 4.05); Na (1.33, 5.30, -0.71); Na (1.60, 6.31, 2.55); Na (0.90, 3.81, 4.84); Na (0.18, 1.78, -1.23); Na (-0.95, -2.29, 2.79); Na (1.43, -0.71, 0.76); Na (-1.08, 3.83, 1.59); Na (-1.38, 1.12, 3.87); Na (-0.93, -2.04, -1.25); Na (2.15, 2.68, 1.74)

---

S9 clusters (±0.05 eV)

isomer  shape      neighbours per atom  mean bond (Å)  relative energy (eV)
A       flattened  2.0                  2.05           0.0
B       flattened  2.0                  2.05           0.1
C       compact    2.0                  2.07           0.5
D       flattened  2.0                  2.05           0.5
E       compact    2.0                  2.08           0.7

Isomer A (Å):
atom,x,y,z
S,1.480,1.595,1.098
S,0.407,-1.342,0.313
S,-1.759,1.286,1.609
S,-2.008,2.297,-0.156
S,0.136,0.786,-2.188
S,0.674,-1.150,-1.696
S,-0.005,2.027,2.420
S,-1.845,0.942,-1.688
S,1.957,-0.396,1.274

Isomer B (Å):
atom,x,y,z
S,2.056,0.865,0.002
S,-1.596,1.704,1.074
S,-1.333,-1.652,0.986
S,-2.588,-0.056,0.796
S,-0.770,-2.149,-0.946
S,-0.891,2.135,-0.831
S,1.269,-2.113,-0.940
S,1.986,-0.351,-1.676
S,1.080,2.564,-0.558

Isomer C (Å):
atom,x,y,z
S,0.769,-1.377,-1.589
S,1.100,-2.543,0.335
S,-1.203,0.919,1.803
S,0.421,2.020,1.243
S,-1.032,-0.782,-1.556
S,-0.500,-0.810,2.627
S,2.060,0.436,-1.129
S,-0.657,-2.323,1.217
S,0.677,1.814,-0.805